# Bond strengths (calculated, isolated molecules, 298.15 K, ±0.02 eV)

## FC(F)(F)c1cc(C2CC2)ccn1

bond: radicals formed; bond dissociation enthalpy (eV)
- C-F: [F] + F[C](F)c1cc(C2CC2)ccn1; 5.154
- C-C: F[C](F)F + [c]1cc(C2CC2)ccn1; 4.508
- C-C: FC(F)(F)c1c[c]ccn1 + [CH]1CC1; 4.920
- C-H: FC(F)(F)c1[c]c(C2CC2)ccn1 + [H]; 4.928
- C-H: FC(F)(F)c1cc([C]2CC2)ccn1 + [H]; 4.249
- C-H: FC(F)(F)c1cc(C2[CH]C2)ccn1 + [H]; 4.679
- C-H: FC(F)(F)c1cc(C2CC2)[c]cn1 + [H]; 4.884
- C-H: FC(F)(F)c1cc(C2CC2)c[c]n1 + [H]; 4.655

## Cc1cc2ccc(C(N)=O)cc2o1

- C-C: [CH3] + NC(=O)c1ccc2c[c]oc2c1; 4.934
- C-C: Cc1cc2cc[c]cc2o1 + N[C]=O; 4.395
- C-N: Cc1cc2ccc([C]=O)cc2o1 + [NH2]; 4.227
- C-H: [CH2]c1cc2ccc(C(N)=O)cc2o1 + [H]; 3.771
- C-H: Cc1[c]c2ccc(C(N)=O)cc2o1 + [H]; 5.215
- C-H: Cc1cc2[c]cc(C(N)=O)cc2o1 + [H]; 4.923
- C-H: Cc1cc2c[c]c(C(N)=O)cc2o1 + [H]; 4.824
- N-H: Cc1cc2ccc(C([NH])=O)cc2o1 + [H]; 4.768
- C-H: Cc1cc2ccc(C(N)=O)[c]c2o1 + [H]; 4.913